Proton affinities (computed, isolated molecules, 298.15 K, ±0.02 eV):

CNC(=O)OCC1CC1

ion formed: atom; proton affinity (eV)
CNC(=[OH+])OCC1CC1: O; 9.200
CNC(=O)[OH+]CC1CC1: O; 8.128

CNC(=O)OCC=O

CNC(=[OH+])OCC=O: O; 9.060
CNC(=O)[OH+]CC=O: O; 8.039

CNC(=O)OCF

CNC(=[OH+])OCF: O; 8.724

CNC(=O)OCN

CNC(=O)OC[NH3+]: N; 9.458
CNC(=[OH+])OCN: O; 9.358

CNC(=O)OCN(C)C

CNC(=O)OC[NH+](C)C: N; 10.006

CNC(=O)OCOC

CNC(=[OH+])OCOC: O; 9.288